Computed conformers (gas phase, atoms numbered as in the SMILES, hydrogens last, from a machine-learned potential, ±0.4 kJ/mol):

CO[C@H]1[C@H](C)[C@@H](F)CC[C@H]1P(C)C

conformer	shape	ΔE (kJ/mol)
1	C1-O2-C3-C4 157°; C9-C10-P11-C12 -154°; O2 on C3 equatorial; C5 on C4 equatorial; F7 on C6 equatorial; P11 on C10 axial	0.00
2	C1-O2-C3-C4 68°; C9-C10-P11-C12 -69°; O2 on C3 axial; C5 on C4 axial; F7 on C6 axial; P11 on C10 equatorial	5.41
3	C1-O2-C3-C4 62°; C9-C10-P11-C12 54°; O2 on C3 axial; C5 on C4 axial; F7 on C6 axial; P11 on C10 equatorial	11.21
4	C1-O2-C3-C4 150°; C9-C10-P11-C12 -154°; O2 on C3 equatorial; C5 on C4 equatorial; F7 on C6 equatorial; P11 on C10 axial	11.43
5	C1-O2-C3-C4 171°; C9-C10-P11-C12 34°; O2 on C3 equatorial; C5 on C4 equatorial; F7 on C6 equatorial; P11 on C10 axial	15.15

CO[C@H]1[C@H](C)[C@@H](F)CC[C@@H]1P(C)C

conformer	shape	ΔE (kJ/mol)
1	C1-O2-C3-C4 116°; C9-C10-P11-C12 152°; O2 on C3 equatorial; C5 on C4 equatorial; F7 on C6 equatorial; P11 on C10 equatorial	0.00
2	C1-O2-C3-C4 -56°; C9-C10-P11-C12 58°; O2 on C3 equatorial; C5 on C4 equatorial; F7 on C6 equatorial; P11 on C10 equatorial	4.36
3	C1-O2-C3-C4 -65°; C9-C10-P11-C12 -67°; O2 on C3 equatorial; C5 on C4 equatorial; F7 on C6 equatorial; P11 on C10 equatorial	6.31
4	C1-O2-C3-C4 -58°; C9-C10-P11-C12 166°; O2 on C3 equatorial; C5 on C4 equatorial; F7 on C6 equatorial; P11 on C10 equatorial	7.74
5	C1-O2-C3-C4 106°; C9-C10-P11-C12 -81°; O2 on C3 equatorial; C5 on C4 equatorial; F7 on C6 equatorial; P11 on C10 equatorial	12.35

CO[C@H]1[C@@H](C)[C@H](F)CC[C@H]1P(C)C

conformer	shape	ΔE (kJ/mol)
1	C1-O2-C3-C4 115°; C9-C10-P11-C12 -67°; O2 on C3 axial; C5 on C4 equatorial; F7 on C6 equatorial; P11 on C10 equatorial	0.00
2	C1-O2-C3-C4 105°; C9-C10-P11-C12 69°; O2 on C3 axial; C5 on C4 equatorial; F7 on C6 equatorial; P11 on C10 equatorial	10.00
3	C1-O2-C3-C4 -70°; C9-C10-P11-C12 -175°; O2 on C3 axial; C5 on C4 equatorial; F7 on C6 equatorial; P11 on C10 equatorial	19.70
4	C1-O2-C3-C4 126°; C9-C10-P11-C12 -163°	21.87
5	C1-O2-C3-C4 138°; C9-C10-P11-C12 -65°	27.83

C[Si](C)(C)[C@@H]1CC[C@@H](C2CC2)CC1

conformer	shape	ΔE (kJ/mol)
1	C1-Si2-C5-C6 -58°; C7-C8-C9-C10 -83°; Si2 on C5 equatorial; C9 on C8 equatorial	0.00
2	C1-Si2-C5-C6 -58°; C7-C8-C9-C10 49°; Si2 on C5 equatorial; C9 on C8 equatorial	7.18
3	C1-Si2-C5-C6 178°; C7-C8-C9-C10 -155°	26.66
4	C1-Si2-C5-C6 -64°; C7-C8-C9-C10 -46°	32.28